# Computed reaction energies (isolated molecules, 298.15 K, ±0.04 eV)

reaction	type	reaction enthalpy (eV)
CC(C)(C)c1cccc(C(=O)CF)c1 + methylamine (CN) ⇌ CN=C(CF)c1cccc(C(C)(C)C)c1 + water (O)	imine formation with methylamine	0.011
CC(C)(C)c1cccc(C(=O)CF)c1 + chlorine (ClCl) ⇌ CC(C)(C)c1ccc(Cl)c(C(=O)CF)c1 + hydrogen chloride (Cl)	chlorination of the aromatic ring	-1.142
CC(C)(C)c1cccc(C(=O)CF)c1 + hydrogen ([H][H]) ⇌ CC(C)(C)c1cccc(C(O)CF)c1	hydrogenation of the C=O bond	-0.757
CC(C)(C)c1cccc(C(=O)CF)c1 + methanol (CO) ⇌ COC(O)(CF)c1cccc(C(C)(C)C)c1	addition of methanol to the carbonyl group	-0.503
CC(C)(C)c1cccc(C(=O)CO)c1 + hydrogen cyanide (C#N) ⇌ CC(C)(C)c1cccc(C(O)(C#N)CO)c1	addition of hydrogen cyanide to the carbonyl group	-0.361
CC(C)(C)c1cccc(C(=O)CO)c1 + methylamine (CN) ⇌ CN=C(CO)c1cccc(C(C)(C)C)c1 + water (O)	imine formation with methylamine	-0.011
CC(C)(C)c1cccc(C(=O)CO)c1 + methanol (CO) ⇌ COC(O)(CO)c1cccc(C(C)(C)C)c1	addition of methanol to the carbonyl group	-0.387
CC(C)(C)c1cccc(C(=O)CO)c1 + nitric acid (O[N+](=O)[O-]) ⇌ CC(C)(C)c1cc(C(=O)CO)cc([N+](=O)[O-])c1 + water (O)	nitration of the aromatic ring with nitric acid	-1.295
CC(C)(C)c1cccc(C(=O)CS)c1 + methylamine (CN) ⇌ CN=C(CS)c1cccc(C(C)(C)C)c1 + water (O)	imine formation with methylamine	-0.009
CC(C)(C)c1cccc(C(=O)CS)c1 + chlorine (ClCl) ⇌ CC(C)(C)c1cccc(C(=O)C(S)Cl)c1 + hydrogen chloride (Cl)	chlorination of a saturated carbon	-1.139
CC(C)(C)c1cccc(C(=O)CS)c1 + methane (C) ⇌ CC(C)(C)c1cccc(C=O)c1 + CCS	exchange of groups with methane	0.296
CC(C)(C)c1cccc(C(=O)CS)c1 + hydrogen cyanide (C#N) ⇌ CC(C)(C)c1cccc(C(O)(C#N)CS)c1	addition of hydrogen cyanide to the carbonyl group	-0.483
CC(C)CC(=O)c1cccc(Br)c1 + methane (C) ⇌ CC(C)CC=O + Cc1cccc(Br)c1	exchange of groups with methane	0.418
CC(C)CC(=O)c1cccc(Br)c1 + nitric acid (O[N+](=O)[O-]) ⇌ CC(C)CC(=O)c1cccc(Br)c1[N+](=O)[O-] + water (O)	nitration of the aromatic ring with nitric acid	-0.867
CC(C)CC(=O)c1cccc(Br)c1 + methanol (CO) ⇌ COC(O)(CC(C)C)c1cccc(Br)c1	addition of methanol to the carbonyl group	-0.262
CC(C)CC(=O)c1cccc(Br)c1 + chlorine (ClCl) ⇌ CC(C)CC(=O)c1cc(Cl)cc(Br)c1 + hydrogen chloride (Cl)	chlorination of the aromatic ring	-1.226
CC(C)CC(=O)c1cccc(C#N)c1 + hydrogen cyanide (C#N) ⇌ CC(C)CC(O)(C#N)c1cccc(C#N)c1	addition of hydrogen cyanide to the carbonyl group	-0.286
CC(C)CC(=O)c1cccc(C#N)c1 + methane (C) ⇌ ethane (CC) + CCCC(=O)c1cccc(C#N)c1	exchange of groups with methane	0.184
CC(C)CC(=O)c1cccc(C#N)c1 + chlorine (ClCl) ⇌ CC(C)(Cl)CC(=O)c1cccc(C#N)c1 + hydrogen chloride (Cl)	chlorination of a saturated carbon	-1.381
CC(C)CC(=O)c1cccc(C#N)c1 + water (O) ⇌ CC(C)CC(=O)c1cccc(C(N)=O)c1	addition of water to the C≡N bond	-0.801
CC(C)CC(=O)c1cccc(C(F)(F)F)c1 + methane (C) ⇌ CC(=O)c1cccc(C(F)(F)F)c1 + isobutane (CC(C)C)	exchange of groups with methane	0.107
CC(C)CC(=O)c1cccc(C(F)(F)F)c1 + nitric acid (O[N+](=O)[O-]) ⇌ CC(C)CC(=O)c1cccc(C(F)(F)F)c1[N+](=O)[O-] + water (O)	nitration of the aromatic ring with nitric acid	-0.789
CC(C)CC(=O)c1cccc(C(F)(F)F)c1 + hydrogen cyanide (C#N) ⇌ CC(C)CC(O)(C#N)c1cccc(C(F)(F)F)c1	addition of hydrogen cyanide to the carbonyl group	-0.299
CC(C)CC(=O)c1cccc(C(F)(F)F)c1 + hydroxylamine (NO) ⇌ CC(C)CC(=NO)c1cccc(C(F)(F)F)c1 + water (O)	oxime formation	-0.458